Reaction thermochemistry, computed (isolated molecules, 298.15 K, machine-learned potential, ±4 kJ/mol):

| reaction | type | reaction enthalpy (kJ/mol) | Gibbs energy of reaction (kJ/mol) |
| --- | --- | --- | --- |
| CSc1cccc2ccc(S(C)(=O)=O)cc12 + O[N+](=O)[O-] → CSc1cccc2ccc(S(C)(=O)=O)c([N+](=O)[O-])c12 + O | nitration of the aromatic ring with nitric acid | -66 | -55 |
| CSc1ccc2ccc(C(F)(F)F)cc2n1 + O[N+](=O)[O-] → CSc1ccc2ccc(C(F)(F)F)c([N+](=O)[O-])c2n1 + O | nitration of the aromatic ring with nitric acid | -85 | -78 |
| CC#CNC(=S)NOC(F)(F)F + ClCl → FC(F)(F)ONC(=S)NC#CCCl + Cl | chlorination of a saturated carbon | -97 | -93 |